Computed deprotonation enthalpies of CC(=O)c1ccc2cc(C(N)=O)oc2c1 (isolated molecules, 298.15 K, machine-learned potential, ±0.6 kcal/mol):

ion formed	atom	deprotonation enthalpy (kcal/mol)
CC(=O)c1ccc2cc(C([NH-])=O)oc2c1	N	347.9
[CH2-]C(=O)c1ccc2cc(C(N)=O)oc2c1	C	356.4